Deprotonation enthalpies, computed (isolated molecules, 298.15 K, ±0.5 kcal/mol)

**C=C(C=CCN)S(C)(=O)=O**

{"ion_formed": "C=C(C=CCN)S([CH2-])(=O)=O", "atom": "C", "deprotonation_enthalpy_kcal_per_mol": 362.4}
{"ion_formed": "C=C(C=CC[NH-])S(C)(=O)=O", "atom": "N", "deprotonation_enthalpy_kcal_per_mol": 379.3}

**CC(C)CNC(=O)C(CCO)C(F)(F)F**

{"ion_formed": "CC(C)C[N-]C(=O)C(CCO)C(F)(F)F", "atom": "N", "deprotonation_enthalpy_kcal_per_mol": 340.3}
{"ion_formed": "CC(C)CNC(=O)[C-](CCO)C(F)(F)F", "atom": "C", "deprotonation_enthalpy_kcal_per_mol": 346.2}

**NC=CCOO**

{"ion_formed": "[NH-]C=CCOO", "atom": "N", "deprotonation_enthalpy_kcal_per_mol": 361.3}
{"ion_formed": "NC=CCO[O-]", "atom": "O", "deprotonation_enthalpy_kcal_per_mol": 361.3}

**CN(C)C1CCCN1**

{"ion_formed": "CN(C)C1CCC[N-]1", "atom": "N", "deprotonation_enthalpy_kcal_per_mol": 385.4}

**CS(=O)C(=S)C[N+](=O)[O-]**

{"ion_formed": "CS(=O)C(=S)[CH-][N+](=O)[O-]", "atom": "C", "deprotonation_enthalpy_kcal_per_mol": 311.0}

**CNS(=O)(=O)COC(C)=O**

{"ion_formed": "C[N-]S(=O)(=O)COC(C)=O", "atom": "N", "deprotonation_enthalpy_kcal_per_mol": 342.1}
{"ion_formed": "[CH2-]C(=O)OCS(=O)(=O)NC", "atom": "C", "deprotonation_enthalpy_kcal_per_mol": 352.4}
{"ion_formed": "CNS(=O)(=O)[CH-]OC(C)=O", "atom": "C", "deprotonation_enthalpy_kcal_per_mol": 363.2}

**CC(=O)Nc1ccc(Cl)s1**

{"ion_formed": "CC(=O)[N-]c1ccc(Cl)s1", "atom": "N", "deprotonation_enthalpy_kcal_per_mol": 335.3}
{"ion_formed": "[CH2-]C(=O)Nc1ccc(Cl)s1", "atom": "C", "deprotonation_enthalpy_kcal_per_mol": 359.9}

**CC(CCO)S(C)(=O)=O**

{"ion_formed": "[CH2-]S(=O)(=O)C(C)CCO", "atom": "C", "deprotonation_enthalpy_kcal_per_mol": 359.8}
{"ion_formed": "CC(CC[O-])S(C)(=O)=O", "atom": "O", "deprotonation_enthalpy_kcal_per_mol": 359.9}
{"ion_formed": "C[C-](CCO)S(C)(=O)=O", "atom": "C", "deprotonation_enthalpy_kcal_per_mol": 363.8}

**C#CC1C=CCCC1C(=C)C**

{"ion_formed": "[C-]#CC1C=CCCC1C(=C)C", "atom": "C", "deprotonation_enthalpy_kcal_per_mol": 375.9}